A relaxed molecule, calculated positions (Å). Atoms in no particular order

| atom | x (Å) | y (Å) | z (Å) |
| --- | --- | --- | --- |
| H1 | 1.984 | 1.602 | 0.461 |
| C2 | 1.029 | -0.911 | 1.306 |
| H3 | -0.153 | 2.880 | -1.327 |
| C4 | -1.891 | -1.065 | -0.861 |
| N5 | 1.273 | -1.954 | 0.431 |
| O6 | 0.392 | -2.892 | -1.476 |
| H7 | -1.094 | 1.731 | 0.594 |
| C8 | 0.398 | -2.031 | -0.640 |
| H9 | 1.683 | 2.976 | -1.519 |
| C10 | 0.831 | 2.606 | -0.967 |
| O11 | 1.708 | -0.631 | 2.260 |
| H12 | -0.093 | -0.095 | -1.302 |
| H13 | -0.015 | 1.570 | 1.980 |
| H14 | -1.034 | -0.566 | 1.517 |
| C15 | 0.985 | 1.854 | 0.122 |
| C16 | -3.056 | -1.277 | -1.078 |
| C17 | -0.496 | -0.790 | -0.559 |
| C18 | -0.149 | 1.304 | 0.930 |
| H19 | -4.079 | -1.476 | -1.282 |
| C20 | -0.245 | -0.220 | 0.847 |
| H21 | 2.024 | -2.613 | 0.562 |

Bonds of each atom but hydrogen, with their lengths:
C2: N5 1.383, O11 1.204, C20 1.520
C4: C16 1.204, C17 1.454
N5: C2 1.383, C8 1.385, H21 1.008
O6: C8 1.200
C8: N5 1.385, O6 1.200, C17 1.532
C10: H3 1.083, H9 1.081, C15 1.332
O11: C2 1.204
C15: H1 1.085, C10 1.332, C18 1.497
C16: C4 1.204, H19 1.062
C17: C4 1.454, C8 1.532, H12 1.094, C20 1.538
C18: H7 1.090, H13 1.091, C15 1.497, C20 1.529
C20: C2 1.520, H14 1.091, C17 1.538, C18 1.529

Double bonds: C2=O11, O6=C8, C10=C15
Triple bond: C4#C16

SMILES: C#C[C@@H]1C(=O)NC(=O)[C@H]1CC=C

Atoms in the order of the SMILES: C16, C4, C17, C8, O6, N5, C2, O11, C20, C18, C15, C10